Distorted molecules: calculated forces (eV/Å, ±0.009) and positions (Å); atoms in the order of the SMILES, hydrogens last

C/C=N\CC#N:

Energy above the relaxed shape: 1.498 eV

atom Fx Fy Fz x y z
C1 -1.089 -4.696 1.406 -0.446 0.251 1.422
C2 0.336 -2.767 1.302 0.877 -0.068 0.861
N3 -0.387 0.355 0.238 1.250 -0.235 -0.344
C4 4.440 -0.786 -2.185 0.332 0.306 -1.370
C5 -1.608 -0.003 1.703 -0.743 -0.545 -1.685
N6 -0.916 -0.927 -0.633 -1.683 -1.175 -1.478
H7 2.474 2.581 0.189 -1.234 -0.757 1.340
H8 0.346 0.049 0.219 -0.479 0.559 2.453
H9 -2.501 3.354 -2.489 -0.886 0.914 0.842
H10 0.505 0.613 -0.161 1.494 -0.603 1.591
H11 -0.757 0.764 -0.654 0.149 1.314 -1.080
H12 -0.844 1.462 1.062 0.996 0.152 -2.301

Bond to hydrogen, length, relaxed length, force on H away from its neighbour:
C1–H7 1.282 1.091 -3.562
C1–H8 1.077 1.088 0.213
C1–H9 0.985 1.088 4.842
C2–H10 1.095 1.087 -0.122
C4–H11 1.065 1.093 0.675
C4–H12 1.154 1.087 -1.538

CCCc1cccc(SC)c1:

Energy above the relaxed shape: 1.394 eV

atom Fx Fy Fz x y z
C1 3.972 2.865 -0.169 -0.232 -4.035 -1.273
C2 0.702 0.889 -1.475 -0.382 -2.748 -0.451
C3 3.481 -0.034 -1.068 0.651 -1.720 -0.902
C4 0.262 -1.009 2.209 0.677 -0.400 -0.222
C5 0.900 -0.053 0.385 1.321 -0.185 0.986
C6 0.066 1.759 0.839 1.231 0.987 1.709
C7 -1.725 -1.701 -2.221 0.422 2.048 1.293
C8 2.109 2.379 2.468 -0.382 1.775 0.094
S9 -0.118 -1.476 -0.517 -1.375 3.082 -0.601
C10 1.551 -0.068 -1.992 -1.345 4.382 0.612
C11 -4.204 0.955 -4.546 -0.118 0.613 -0.579
H12 -3.034 -3.291 1.226 -0.935 -4.659 -0.978
H13 0.112 -0.047 -0.608 -0.379 -3.798 -2.309
H14 -1.565 0.536 -0.296 0.816 -4.471 -1.115
H15 -0.131 -0.584 0.270 -1.333 -2.228 -0.623
H16 -0.150 -0.164 1.067 -0.229 -2.940 0.581
H17 -2.362 0.180 -0.113 1.782 -2.095 -0.815
H18 -0.232 -0.531 0.356 0.558 -1.471 -1.979
H19 0.528 -0.981 0.315 2.010 -0.892 1.357
H20 -0.304 -0.594 -0.656 1.827 1.183 2.622
H21 0.310 0.118 0.383 0.275 2.975 1.807
H22 -0.817 -0.675 2.171 -1.661 4.070 1.537
H23 -0.395 0.968 0.006 -2.041 5.044 0.157
H24 -0.215 0.372 0.188 -0.331 4.776 0.637
H25 1.260 0.184 1.780 -0.753 0.480 -1.564

Bond to hydrogen, length, relaxed length, force on H away from its neighbour:
C1–H12 0.985 1.089 4.617
C1–H13 1.073 1.090 0.561
C1–H14 1.146 1.090 -1.676
C2–H15 1.097 1.092 -0.206
C2–H16 1.061 1.092 1.046
C3–H17 1.195 1.092 -2.301
C3–H18 1.109 1.093 -0.445
C5–H19 1.055 1.082 1.113
C6–H20 1.108 1.082 -0.809
C7–H21 1.070 1.079 0.244
C10–H22 1.026 1.088 2.414
C10–H23 1.063 1.087 0.859
C10–H24 1.088 1.088 -0.061
C11–H25 1.179 1.085 -2.186

C=CCC[C@H](O)C(C)(C)C:

Energy above the relaxed shape: 5.366 eV

atom Fx Fy Fz x y z
C1 2.922 1.758 1.511 3.290 -1.399 -1.229
C2 -5.237 4.734 -2.379 2.162 -1.358 -1.785
C3 1.370 0.672 0.360 1.375 0.043 -2.005
C4 -0.923 0.930 3.891 0.033 0.090 -1.371
C5 -3.417 9.708 -7.387 0.163 -0.133 0.407
O6 -0.725 -7.029 3.299 0.380 -1.343 0.555
C7 3.469 -5.235 5.254 -1.191 0.526 0.893
C8 -2.426 -2.156 -2.342 -0.804 0.309 2.517
C9 3.950 4.767 -1.053 -1.533 1.901 0.771
C10 2.998 -3.099 -7.925 -2.362 -0.336 0.677
H11 0.105 -0.244 0.246 3.791 -0.490 -0.922
H12 1.902 -2.463 0.542 3.734 -2.308 -1.211
H13 -0.593 -1.333 -0.383 1.660 -2.167 -2.217
H14 -0.810 -2.447 -0.688 1.972 1.029 -1.669
H15 1.043 -0.229 -0.774 1.068 0.198 -3.033
H16 1.092 -1.062 -0.273 -0.567 1.044 -1.523
H17 -0.273 -0.394 -0.319 -0.594 -0.745 -1.628
H18 0.916 0.336 0.652 0.922 0.586 0.633
H19 1.625 -0.622 -0.726 1.183 -1.579 0.156
H20 -1.211 0.884 1.904 -1.742 0.612 2.849
H21 1.588 1.590 0.520 0.023 0.812 2.863
H22 0.039 0.294 -0.478 -0.707 -0.751 2.799
H23 0.609 -0.634 -0.915 -2.278 2.323 1.496
H24 -3.225 -1.818 -0.139 -0.413 2.604 0.919
H25 -0.814 0.602 0.365 -1.708 2.076 -0.297
H26 0.075 1.128 0.664 -2.202 -1.447 0.634
H27 1.317 -0.238 2.561 -2.798 -0.167 -0.496
H28 -5.365 1.599 4.012 -3.153 -0.073 1.138

Bond to hydrogen, length, relaxed length, force on H away from its neighbour:
C1–H11 1.082 1.082 -0.087
C1–H12 1.012 1.081 3.057
C2–H13 1.046 1.087 1.474
C3–H14 1.201 1.093 -2.605
C3–H15 1.084 1.092 0.406
C4–H16 1.137 1.090 -1.431
C4–H17 1.075 1.092 0.541
C5–H18 1.070 1.100 1.014
O6–H19 0.927 0.960 1.878
C8–H20 1.040 1.090 1.957
C8–H21 1.028 1.091 2.231
C8–H22 1.101 1.087 -0.402
C9–H23 1.122 1.091 -1.234
C9–H24 1.331 1.091 -3.691
C9–H25 1.096 1.090 -0.130
C10–H26 1.123 1.089 -1.130
C10–H27 1.263 1.091 -2.866
C10–H28 0.953 1.090 6.838

N=C(CN)OCCN:

Energy above the relaxed shape: 3.222 eV

atom Fx Fy Fz x y z
N1 10.069 -3.523 -5.901 1.256 0.454 -1.428
C2 -6.953 -1.660 5.110 0.348 0.639 -0.758
C3 -6.253 8.993 2.924 -0.337 1.829 -0.695
N4 4.705 -2.796 0.999 0.319 3.007 -1.307
O5 -1.392 2.182 -0.204 -0.220 -0.342 0.010
C6 -3.365 1.561 4.535 0.324 -1.631 -0.050
C7 -0.432 -4.631 -1.393 -0.590 -2.383 0.931
N8 1.433 -1.198 1.285 -0.556 -2.001 2.280
H9 -0.462 0.674 -0.414 1.747 1.180 -1.898
H10 1.223 -1.587 -1.538 -0.678 2.207 0.397
H11 1.877 -2.038 0.052 -1.430 2.055 -1.086
H12 -0.691 -1.191 -0.438 1.099 3.422 -0.747
H13 -3.166 2.692 -0.769 -0.193 3.778 -1.452
H14 3.153 -0.595 0.796 1.229 -1.503 0.392
H15 0.290 -2.078 -4.611 0.304 -1.917 -0.985
H16 -0.807 1.727 -1.058 -0.167 -3.482 1.051
H17 2.097 0.731 0.046 -1.704 -2.554 0.621
H18 -0.775 2.594 0.397 -0.846 -1.095 2.407
H19 -0.553 0.145 0.180 0.416 -2.064 2.592

Bond to hydrogen, length, relaxed length, force on H away from its neighbour:
N1–H9 0.995 1.017 0.460
C3–H10 1.205 1.094 -2.238
C3–H11 1.183 1.089 -2.141
N4–H12 1.046 1.011 -1.222
N4–H13 0.937 1.009 4.065
C6–H14 1.015 1.091 3.082
C6–H15 0.978 1.091 5.010
C7–H16 1.184 1.091 -1.999
C7–H17 1.169 1.090 -2.118
N8–H18 0.960 1.011 2.736
N8–H19 1.023 1.013 -0.480